# Heats of reaction (computed, isolated molecules, 298.15 K, machine-learned potential, ±3 kJ/mol)

reaction: type | ΔH (kJ/mol) | ΔG (kJ/mol)
COc1ccc(S)s1 + O[N+](=O)[O-] -> COc1sc(S)cc1[N+](=O)[O-] + O: nitration of the aromatic ring with nitric acid | -108.5 | -103.4
COc1ccc(SC)s1 + OO -> COc1ccc(S(C)=O)s1 + O: oxidation of the sulfur atom with hydrogen peroxide | -204.7 | -197.7